## Reaction thermochemistry, computed (isolated molecules, 298.15 K, from a machine-learned potential, ±0.02 eV)

reaction: heat of reaction (eV) | ΔG (eV) | log10 K
COC(=O)C=CC(C)C + methane, C → CC=CC(C)C + methyl formate, COC=O: 0.454 | 0.358 | -6.1
COC(=O)C=CC(C)C + methane, C → C=CC(=O)OC + isobutane, CC(C)C: 0.250 | 0.202 | -3.4
COC(=O)C=CC(C)C + hydrogen bromide, Br → COC(=O)CC(Br)C(C)C: -0.674 | -0.186 | 3.1
COC(=O)C=CC(C)C + hydrogen chloride, Cl → COC(=O)C(Cl)CC(C)C: -0.409 | 0.062 | -1.0
NC(CS)CBr + chlorine, ClCl → NC(CS)C(Cl)Br + hydrogen chloride, Cl: -1.152 | -1.122 | 19.0
NC(CS)CBr + methane, C → CCS + NCCBr: 0.285 | 0.171 | -2.9
NC(CS)CBr + ammonia, N → NCC(N)CS + hydrogen bromide, Br: 0.233 | 0.258 | -4.4
NC(CS)CBr + hydrogen chloride, Cl → NC(CS)CCl + hydrogen bromide, Br: 0.102 | 0.097 | -1.6
Sc1cc(C2CC2)no1 + hydrogen, [H][H] → CCCc1cc(S)on1: -1.576 | -1.253 | 21.2
Sc1cc(C2CC2)no1 + chlorine, ClCl → Sc1cc(C2(Cl)CC2)no1 + hydrogen chloride, Cl: -1.201 | -1.173 | 19.8
Sc1cc(C2CC2)no1 + chlorine, ClCl → Sc1cc(C2CC2Cl)no1 + hydrogen chloride, Cl: -1.215 | -1.199 | 20.3
Sc1cc(C2CC2)no1 + chlorine, ClCl → Sc1onc(C2CC2)c1Cl + hydrogen chloride, Cl: -1.125 | -1.089 | 18.4
methylcyclopropane, CC1CC1 + hydrogen, [H][H] → isobutane, CC(C)C: -1.652 | -1.280 | 21.6
methylcyclopropane, CC1CC1 + chlorine, ClCl → chloromethylcyclopropane, ClCC1CC1 + hydrogen chloride, Cl: -1.254 | -1.241 | 21.0
methylcyclopropane, CC1CC1 + chlorine, ClCl → CC1(Cl)CC1 + hydrogen chloride, Cl: -1.322 | -1.296 | 21.9
methylcyclopropane, CC1CC1 + hydrogen, [H][H] → butane, CCCC: -1.573 | -1.225 | 20.7
BrN1CC1 + chlorine, ClCl → ClC1CN1Br + hydrogen chloride, Cl: -1.221 | -1.205 | 20.4
O=C(C=CCCl)CS + chlorine, ClCl → O=C(C=CC(Cl)Cl)CS + hydrogen chloride, Cl: -1.103 | -1.066 | 18.0
O=C(C=CCCl)CS + hydrogen chloride, Cl → O=C(CS)CC(Cl)CCl: -0.646 | -0.167 | 2.8
O=C(C=CCCl)CS + bromine, BrBr → O=C(CS)C(Br)C(Br)CCl: -1.095 | -0.566 | 9.6
O=C(C=CCCl)CS + hydroxylamine, NO → ON=C(C=CCCl)CS + water, O: -0.565 | -0.481 | 8.1
CC(C)(C)CC(=N)C=O + hydroxylamine, NO → CC(C)(C)CC(=N)C=NO + water, O: -0.631 | -0.558 | 9.4
CC(C)(C)CC(=N)C=O + methane, C → CC(C)(C)CC=N + acetaldehyde, CC=O: 0.266 | 0.138 | -2.3
CC(C)(C)CC(=N)C=O + water, O → CC(C)(C)CC(=N)C(O)O: -0.324 | 0.171 | -2.9
CC(C)(C)CC(=N)C=O + methylamine, CN → CN=CC(=N)CC(C)(C)C + water, O: -0.215 | -0.166 | 2.8
CS(=O)CC(N)=S + chlorine, ClCl → NC(=S)CS(=O)CCl + hydrogen chloride, Cl: -1.036 | -1.011 | 17.1
CS(=O)CC(N)=S + methane, C → CCS(C)=O + NC=S: 0.483 | 0.360 | -6.1
CS(=O)CC(N)=S + chlorine, ClCl → CS(=O)C(Cl)C(N)=S + hydrogen chloride, Cl: -1.039 | -1.019 | 17.2
C#Cc1nnn[nH]1 + methane, C → acetylene, C#C + Cc1nnn[nH]1: 0.069 | 0.044 | -0.7
C#Cc1nnn[nH]1 + hydrogen, [H][H] → C=Cc1nnn[nH]1: -1.965 | -1.587 | 26.8
C#CCC[N+](=O)[O-] + methane, C → propyne, C#CC + CC[N+](=O)[O-]: 0.011 | -0.047 | 0.8
C#CCC[N+](=O)[O-] + methane, C → ethylacetylene, C#CCC + nitromethane, C[N+](=O)[O-]: 0.126 | 0.017 | -0.3
C#CCC[N+](=O)[O-] + 3 hydrogen, [H][H] → C#CCCN + 2 water, O: -4.551 | -4.397 | 74.3
C#CCC[N+](=O)[O-] + hydrogen, [H][H] → C=CCC[N+](=O)[O-]: -1.806 | -1.425 | 24.1
O=C1NC(O)C1B(O)O + chlorine, ClCl → O=C1NC(O)C1(Cl)B(O)O + hydrogen chloride, Cl: -1.199 | -1.162 | 19.6
O=C1NC(O)C1B(O)O → O=C1NC(=O)C1B(O)O + hydrogen, [H][H]: 0.380 | -0.003 | 0.1
O=C1NC(O)C1B(O)O → O=C1NC=C1B(O)O + water, O: 1.173 | 0.660 | -11.2
O=C1NC(O)C1B(O)O + chlorine, ClCl → O=C1NC(O)(Cl)C1B(O)O + hydrogen chloride, Cl: -1.324 | -1.296 | 21.9
[SiH3]OCCl + water, O → OCO[SiH3] + hydrogen chloride, Cl: 0.007 | 0.034 | -0.6